Geometry (computed, gas phase, Å, at the energy minimum)

O=C[C@H]1CC[C@@]2(O)CCNCC[C@@H]12, C10H17NO2:

Rotational constants (GHz): 1.247, 0.666, 0.541

30
O=C[C@H]1CC[C@@]2(O)CCNCC[C@@H]12 C10H17NO2
H -0.5175 0.7218 -1.8122
C -1.4042 0.1454 0.8742
C 1.3797 -2.2489 -0.0314
C -1.4929 1.6464 1.1332
H -1.9140 -0.3657 1.6954
H -1.6887 3.3742 0.1048
H 1.3919 -3.2536 -0.4474
C 0.9338 0.1015 -0.3431
O 2.0742 0.6563 0.3343
H -2.4665 1.8678 1.5705
H -1.9674 -0.0788 -0.0350
H 2.7176 0.9046 -0.3348
H 0.7115 2.7618 0.0693
H -0.7280 1.9260 1.8744
H 0.6101 -1.4097 -1.8519
C 1.3583 -1.1620 -1.0970
H 0.5236 -0.0932 1.7248
C -1.1101 -2.5803 0.0914
O -1.0982 -3.1701 -0.9634
C 0.1014 -1.9605 0.7474
C 0.0182 -0.4036 0.8093
H 1.1090 1.3278 -2.0551
H 2.2433 -2.1201 0.6204
N -1.3906 2.4285 -0.0906
C -0.0514 2.4714 -0.6656
C 0.3457 1.1410 -1.2921
H 0.1179 -2.3606 1.7654
H 2.3136 -1.0149 -1.6028
H -2.0554 -2.4846 0.6536
H -0.0651 3.2322 -1.4459

N#C/C=C/c1cccc(C(N)=O)c1, C10H8N2O:

Rotational constants (GHz): 1.564, 0.397, 0.318

21
N#C/C=C/c1cccc(C(N)=O)c1 C10H8N2O
C -0.6745 -1.0637 0.5292
H -0.6651 1.0013 0.9910
C 0.7248 0.5498 -0.6123
H 1.2372 -2.5860 -1.8205
C -0.2355 0.2420 0.3532
N -2.3702 -2.4823 1.5444
C 1.4679 4.2654 -0.3830
C 1.2393 -0.4843 -1.4001
H -3.1340 -2.5830 2.1888
C 0.8158 -1.7943 -1.2183
O -1.9096 -0.4726 2.4672
C 0.9206 2.9827 -0.0813
H 1.9847 -0.2579 -2.1510
C -1.7035 -1.2937 1.5943
H -0.4398 -3.1156 -0.1010
H 0.2670 2.9280 0.7775
C -0.1408 -2.0882 -0.2552
H 1.8950 2.0420 -1.6666
H -2.4085 -3.0092 0.6931
N 1.9092 5.3106 -0.6197
C 1.2200 1.9089 -0.8297

C=CC=C=O, C4H4O:

Rotational constants (GHz): 39.728, 2.404, 2.267

9
C=CC=C=O C4H4O
O 2.1288 1.6605 -1.5798
C -0.5655 0.0271 -0.0981
C -1.2675 -0.7751 0.7086
H -2.3427 -0.8233 0.6390
C 1.5481 0.9512 -0.8681
H -0.7818 -1.3946 1.4498
H -1.0838 0.6335 -0.8300
C 0.8847 0.1455 -0.0597
H 1.4797 -0.4249 0.6382